# Acidities, calculated (gas phase, 298.15 K, ±2 kJ/mol)

## C#Cc1ccnc(C(=O)OC)n1

| ion formed | atom | deprotonation enthalpy (kJ/mol) |
| --- | --- | --- |
| [C-]#Cc1ccnc(C(=O)OC)n1 | C | 1496 |

## CCc1c[nH]c2ccccc12

| ion formed | atom | deprotonation enthalpy (kJ/mol) |
| --- | --- | --- |
| CCc1c[n-]c2ccccc12 | N | 1465 |

## C=CCN(C)C(=O)CO

| ion formed | atom | deprotonation enthalpy (kJ/mol) |
| --- | --- | --- |
| C=CCN(C)C(=O)C[O-] | O | 1536 |
| C=CCN(C)C(=O)[CH-]O | C | 1557 |

## NCOC(=O)C(O)C=O

| ion formed | atom | deprotonation enthalpy (kJ/mol) |
| --- | --- | --- |
| NCOC(=O)[C-](O)C=O | C | 1406 |
| NCOC(=O)C([O-])C=O | O | 1495 |

## O=C(CO)C(O)c1ccc(F)cc1

| ion formed | atom | deprotonation enthalpy (kJ/mol) |
| --- | --- | --- |
| O=C(CO)[C-](O)c1ccc(F)cc1 | C | 1414 |
| O=C(CO)C([O-])c1ccc(F)cc1 | O | 1443 |
| O=C(C[O-])C(O)c1ccc(F)cc1 | O | 1449 |
| O=C([CH-]O)C(O)c1ccc(F)cc1 | C | 1449 |